Heats of reaction, computed (isolated molecules, 298.15 K, machine-learned potential, ±0.03 eV):

reaction: heat of reaction (eV) | ΔG (eV)
C=CCCC(=S)OC[N+](=O)[O-] + bromine, BrBr = O=[N+]([O-])COC(=S)CCC(Br)CBr: -1.224 | -0.689
C=CCCC(=S)OC[N+](=O)[O-] + chlorine, ClCl = C=CCCC(=S)OC(Cl)[N+](=O)[O-] + hydrogen chloride, Cl: -1.010 | -0.996
C=CCCC(=S)OC[N+](=O)[O-] + hydrogen chloride, Cl = CC(Cl)CCC(=S)OC[N+](=O)[O-]: -0.812 | -0.319
C=CCCC(=S)OC[N+](=O)[O-] + water, O = O=[N+]([O-])COC(=S)CCCCO: -0.379 | 0.134
C=CCCC(=S)OC[N+](=O)[O-] + 3 hydrogen, [H][H] = C=CCCC(=S)OCN + 2 water, O: -4.845 | -4.735
C=CCCC(=S)OC[N+](=O)[O-] + water, O = CC(O)CCC(=S)OC[N+](=O)[O-]: -0.559 | -0.045
C=CCCC(=S)OC[N+](=O)[O-] + 1,3-butadiene, C=CC=C = O=[N+]([O-])COC(=S)CCC1CC=CCC1: -1.595 | -0.942
C=CCCC(=S)OC[N+](=O)[O-] + hydrogen bromide, Br = O=[N+]([O-])COC(=S)CCCCBr: -0.796 | -0.295